## Reaction energies, calculated (gas phase, 298.15 K, machine-learned potential, ±0.03 eV)

reaction	ΔH (eV)
CC(=O)NCNOC(C)=O + ClCl = CC(=O)ONCNC(=O)CCl + Cl	-1.151
CC(=O)OCC(C)OC(=O)COc1ccccc1 + ClCl = CC(=O)OCC(C)OC(=O)COc1ccccc1Cl + Cl	-1.125
C=Cc1cccc2ccc(C(=O)OC)cc12 + ClCl = C=Cc1cccc2c(Cl)cc(C(=O)OC)cc12 + Cl	-1.247
C#CC1CCCC1N + ClCl = C#CC1CC(Cl)CC1N + Cl	-1.321
CCOC(=N)COC(C)=O + ClCl = CC(=O)OCC(=N)OCCCl + Cl	-1.163